Computed bonds broken and formed (isolated molecules, 298.15 K, bond dissociation enthalpies in kcal/mol, ±0.5 kcal/mol):

C=CC=CC[SiH3] + O (water) → OC[SiH3] + C=CC=C (1,3-butadiene)
Broken: C-C in C=CC=CC[SiH3] 100.1, O-H in O (water) 118.6
Formed: C-O in OC[SiH3] 86.5, C-H in C=CC=C (1,3-butadiene) 111.8
ΔH = 218.7 - 198.3 = 20.4 kcal/mol

C=CCN=CCC(=O)O + Cl (hydrogen chloride) → O=C(O)CC=NCCl + C=C (ethylene)
Broken: C-C in C=CCN=CCC(=O)O 89.8, Cl-H in Cl (hydrogen chloride) 103.0
Formed: C-Cl in O=C(O)CC=NCCl 71.6, C-H in C=C (ethylene) 110.5
ΔH = 192.8 - 182.1 = 10.7 kcal/mol